Computed reaction enthalpies from bond strengths (gas phase, 298.15 K, bond dissociation enthalpies in kcal/mol, ±0.5 kcal/mol):

CSc1ccc(C=O)cc1 + N -> NC=O + CSc1ccccc1
Broken: C-C in CSc1ccc(C=O)cc1 100.5, N-H in N 107.2
Formed: C-N in NC=O 99.4, C-H in CSc1ccccc1 112.5
ΔH = 207.7 - 211.9 = -4.2 kcal/mol